## Isomers (calculated, gas phase, 298.15 K)

### C16H26BrN3O (±0.3 kcal/mol)

| isomer | relative enthalpy (kcal/mol) |
| --- | --- |
| CC(C)(C)[C@H]1C[C@H](NCn2ccc(Br)c2)[C@H](N)O[C@H]2C[C@@H]12 | 0.0 |
| CC(C)(C)[C@H]1C[C@H](NCn2ccc(Br)c2)[C@@H](N)O[C@H]2C[C@H]12 | 7.0 |
| CC(C)(C)[C@H]1C[C@H](NCn2ccc(Br)c2)[C@@H](N)O[C@@H]2C[C@H]21 | 12.2 |

### C15H13N3 (±0.8 kcal/mol)

| isomer | relative enthalpy (kcal/mol) |
| --- | --- |
| c1ccc(CNc2cnc3ccccc3c2)nc1 | 0.0 |
| c1ccc(CNc2cnc3ccncc3c2)cc1 | 3.2 |
| C[C@H](c1ccccn1)c1cnnc2ccccc12 | 19.9 |
| c1cncc(CCc2cccc3ccnnc23)c1 | 21.6 |
| CN(c1ccnnc1)c1ccc2ccccc2c1 | 26.5 |

### C3H4FNO3S (±0.4 kcal/mol)

| isomer | relative enthalpy (kcal/mol) |
| --- | --- |
| O=[N+]([O-])COC(=S)CF | 0.0 |
| CO[C@]1(F)S[C@@H]1[N+](=O)[O-] | 10.6 |